## Calculated acidities (gas phase, 298.15 K, from a machine-learned potential, ±2 kJ/mol)

### CS(=O)C1CO1

ion formed	atom	deprotonation enthalpy (kJ/mol)
[CH2-]S(=O)C1CO1	C	1552.0
CS(=O)[C-]1CO1	C	1559.4

### CS(=O)C(O)(C#N)CO

ion formed	atom	deprotonation enthalpy (kJ/mol)
CS(=O)C([O-])(C#N)CO	O	1379.7
[CH2-]S(=O)C(O)(C#N)CO	C	1473.2

### C1CC2SCCC2CN1

ion formed	atom	deprotonation enthalpy (kJ/mol)
C1CC2SCCC2C[N-]1	N	1607.6

### CC#Cc1cc(N)on1

ion formed	atom	deprotonation enthalpy (kJ/mol)
CC#Cc1cc([NH-])on1	N	1464.8